Relaxed molecules: calculated positions (Å); atoms in no particular order

atom x y z
H1 -0.147 0.867 2.705
C2 -1.172 0.115 -1.633
H3 -2.764 -0.138 -3.588
C4 0.755 0.547 2.190
H5 2.705 0.468 3.347
H6 -1.317 1.514 -3.852
C7 1.867 -0.140 3.014
C8 0.680 -0.727 1.323
H9 1.186 0.138 -0.583
H10 2.309 -2.139 2.025
O11 -0.447 -0.060 -2.585
H12 2.858 -0.700 1.144
H13 1.152 1.381 1.609
C14 -2.871 0.798 -3.043
H15 -0.057 -1.421 1.727
O16 -2.422 0.569 -1.694
H17 0.612 -1.532 -0.682
C18 2.097 -1.093 1.819
C19 0.488 -0.584 -0.158
H20 -3.910 1.081 -2.934
O21 -0.857 -0.108 -0.367
H22 1.454 -0.674 3.867
O23 -2.201 1.837 -3.653

Bonds of each atom but hydrogen, with their lengths:
C2: O11 1.209, O16 1.331, O21 1.324
C4: H1 1.087, C7 1.545, C8 1.543, H13 1.091
C7: C4 1.545, H5 1.088, C18 1.546, H22 1.088
C8: C4 1.543, H15 1.090, C18 1.545, C19 1.500
O11: C2 1.209
C14: H3 1.088, O16 1.440, H20 1.082, O23 1.379
O16: C2 1.331, C14 1.440
C18: C7 1.546, C8 1.545, H10 1.087, H12 1.091
C19: C8 1.500, H9 1.090, H17 1.090, O21 1.442
O21: C2 1.324, C19 1.442
O23: H6 0.962, C14 1.379

Double bond: C2=O11

SMILES: O=C(OCO)OCC1CCC1

Atoms in the order of the SMILES: O11, C2, O16, C14, O23, O21, C19, C8, C4, C7, C18


atom x y z
C1 2.484 -1.814 1.849
H2 -4.055 2.336 -1.329
H3 -0.527 -1.742 -0.117
H4 2.754 -2.730 2.348
S5 1.105 -0.934 2.351
O6 -0.798 0.984 0.344
C7 1.366 0.280 1.163
C8 3.123 -1.203 0.807
H9 -1.106 -2.512 -1.613
C10 2.476 0.001 0.414
H11 0.901 2.189 0.387
H12 4.015 -1.593 0.345
H13 -3.271 1.595 0.086
C14 0.411 1.413 0.980
H15 0.360 -1.510 -1.639
H16 0.113 1.844 1.932
P17 -0.815 0.954 -1.300
H18 -3.752 0.582 -1.295
O19 -2.117 1.818 -1.625
C20 -3.377 1.557 -0.996
O21 -1.468 -0.518 -1.504
H22 2.807 0.635 -0.396
C23 -0.631 -1.630 -1.196

Bonds of each atom but hydrogen, with their lengths:
C1: H4 1.077, S5 1.711, C8 1.367
S5: C1 1.711, C7 1.719
O6: C14 1.432, P17 1.644
C7: S5 1.719, C10 1.368, C14 1.493
C8: C1 1.367, C10 1.422, H12 1.078
C10: C7 1.368, C8 1.422, H22 1.081
C14: O6 1.432, C7 1.493, H11 1.093, H16 1.087
P17: O6 1.644, O19 1.596, O21 1.623
O19: P17 1.596, C20 1.432
C20: H2 1.085, H13 1.088, H18 1.087, O19 1.432
O21: P17 1.623, C23 1.425
C23: H3 1.090, H9 1.085, H15 1.092, O21 1.425

Aromatic bonds: C1:S5, C1:C8, S5:C7, C7:C10, C8:C10

SMILES: COP(OC)OCc1cccs1

Atoms in the order of the SMILES: C23, O21, P17, O19, C20, O6, C14, C7, C10, C8, C1, S5


atom x y z
O1 -1.188 2.186 -1.116
C2 -0.236 0.808 0.613
C3 -0.855 2.052 0.038
H4 1.495 -1.813 -2.102
H5 -0.746 -0.633 2.124
C6 -1.250 0.173 1.590
H7 -2.964 0.341 0.478
H8 -1.038 2.866 0.766
H9 1.566 -1.232 0.906
H10 -0.588 -0.415 -1.112
H11 0.440 -2.349 0.110
H12 -2.244 -1.107 0.346
H13 1.283 0.680 -2.279
C14 0.999 -1.423 -0.008
H15 -1.536 0.911 2.341
C16 1.466 0.224 -1.310
N17 -2.464 -0.368 0.999
C18 1.895 -1.257 -1.256
H19 2.155 0.852 -0.742
C20 0.239 -0.151 -0.451
H21 0.619 1.135 1.221
H22 2.954 -1.481 -1.155

Bonds of each atom but hydrogen, with their lengths:
O1: C3 1.209
C2: C3 1.504, C6 1.545, C20 1.509, H21 1.099
C3: O1 1.209, C2 1.504, H8 1.107
C6: C2 1.545, H5 1.090, H15 1.091, N17 1.455
C14: H9 1.092, H11 1.088, C18 1.545, C20 1.547
C16: H13 1.086, C18 1.543, H19 1.092, C20 1.544
N17: C6 1.455, H7 1.012, H12 1.010
C18: H4 1.089, C14 1.545, C16 1.543, H22 1.087
C20: C2 1.509, H10 1.091, C14 1.547, C16 1.544

Double bond: O1=C3

C2 [C@H]: H21, C3, C20 anticlockwise seen from C6

SMILES: NC[C@H](C=O)C1CCC1

Atoms in the order of the SMILES: N17, C6, C2, C3, O1, C20, C16, C18, C14